## Reaction enthalpies from bond strengths (calculated, gas phase, 298.15 K, bond dissociation enthalpies in kcal/mol, from a machine-learned potential, ±0.5 kcal/mol)

COC(C)(O)SC + hydrogen chloride, Cl -> COC(O)(CCl)SC + hydrogen, [H][H]; broken C-H in COC(C)(O)SC 102.2, Cl-H in hydrogen chloride, Cl 103.0; formed C-Cl in COC(O)(CCl)SC 84.2, H-H in hydrogen, [H][H] 104.1; ΔH 205.2 - 188.3 = 16.9 kcal/mol

C#CCCC(=N)N + methane, C -> CCC(=N)N + propyne, C#CC; broken C-C in C#CCCC(=N)N 71.9, C-H in methane, C 104.7; formed C-C in CCC(=N)N 82.6, C-H in propyne, C#CC 91.5; ΔH 176.6 - 174.1 = 2.5 kcal/mol

O=C(O)NC(F)(F)F + hydrogen, [H][H] -> fluoroform, FC(F)F + NC(=O)O; broken C-N in O=C(O)NC(F)(F)F 104.7, H-H in hydrogen, [H][H] 104.1; formed C-H in fluoroform, FC(F)F 106.6, N-H in NC(=O)O 113.7; ΔH 208.8 - 220.3 = -11.5 kcal/mol

CN=CC=CC(C)(C)C + hydrogen peroxide, OO -> CN=CC=CO + tert-butanol, CC(C)(C)O; broken C-C in CN=CC=CC(C)(C)C 99.3, O-O in hydrogen peroxide, OO 50.1; formed C-O in CN=CC=CO 118.7, C-O in tert-butanol, CC(C)(C)O 96.1; ΔH 149.4 - 214.8 = -65.4 kcal/mol